**Computed reaction enthalpies from bond strengths (isolated molecules, 298.15 K, bond dissociation enthalpies in kJ/mol, from a machine-learned potential, ±3 kJ/mol)**

O=C(CC1CCC2CCC2C1)c1ccnnn1 + chloromethane (CCl) -> methane (C) + O=C(CC1CCC2CCC2C1)c1cc(Cl)nnn1; broken H-C in O=C(CC1CCC2CCC2C1)c1ccnnn1 452, C-Cl in chloromethane (CCl) 350; formed H-C in methane (C) 438, C-Cl in O=C(CC1CCC2CCC2C1)c1cc(Cl)nnn1 383; ΔH 802 - 821 = -19 kJ/mol